Acidities, calculated (isolated molecules, 298.15 K, from a machine-learned potential, ±0.4 kcal/mol)

NC=Cc1ccncc1

| ion formed | atom | deprotonation enthalpy (kcal/mol) |
| --- | --- | --- |
| [NH-]C=Cc1ccncc1 | N | 349.5 |

C#CCCB[SiH3]

| ion formed | atom | deprotonation enthalpy (kcal/mol) |
| --- | --- | --- |
| [C-]#CCCB[SiH3] | C | 356.1 |